Reaction energies, calculated (gas phase, 298.15 K, ±4 kJ/mol):

reaction: type | heat of reaction (kJ/mol)
- O=C(COc1ccccc1)ON=CS + chlorine (ClCl) -> O=C(COc1ccccc1Cl)ON=CS + hydrogen chloride (Cl): chlorination of the aromatic ring | -110.3
- O=C(COc1ccccc1)ON=CS + methane (C) -> CCOc1ccccc1 + O=CON=CS: exchange of groups with methane | 19.6
- O=C(COc1ccccc1)ON=CS + nitric acid (O[N+](=O)[O-]) -> O=C(COc1ccc([N+](=O)[O-])cc1)ON=CS + water (O): nitration of the aromatic ring with nitric acid | -126.3
- O=C(COc1ccccc1)ON=CS + nitric acid (O[N+](=O)[O-]) -> O=C(COc1ccccc1[N+](=O)[O-])ON=CS + water (O): nitration of the aromatic ring with nitric acid | -88.9
- O=C(COc1ccccc1)ON=CS + methane (C) -> CC(=O)ON=CS + anisole (COc1ccccc1): exchange of groups with methane | 7.6
- O=C(COc1ccccc1)ON=CS + chlorine (ClCl) -> O=C(COc1cccc(Cl)c1)ON=CS + hydrogen chloride (Cl): chlorination of the aromatic ring | -111.8
- O=C(COc1ccccc1)ON=CS + chlorine (ClCl) -> O=C(ON=CS)C(Cl)Oc1ccccc1 + hydrogen chloride (Cl): chlorination of a saturated carbon | -102.6
- O=C(COc1ccccc1)ON=CS + hydrogen ([H][H]) -> O=C(COc1ccccc1)ONCS: hydrogenation of the C=N bond | -59.0